Computed tautomeric equilibria (gas phase, 298.15 K, ±0.5 kcal/mol)

tautomer A: tautomer B | ΔH (A to B) (kcal/mol) | ΔG (A to B) (kcal/mol) | B at equilibrium (%)
- CC(=O)C1CC(C)CC=C1O: CC(=O)C1CC(C)CCC1=O | -9.0 | -9.8 | >99
- C=C(O)C1CC(C)CCC1=O: CC(=O)C1CC(C)CCC1=O | -10.7 | -11.8 | >99
- C=C(O)C1=C(O)CCC(C)C1: CC(=O)C1CC(C)CCC1=O | -14.6 | -15.8 | >99
- CC(O)=C1CC(C)CCC1=O: CC(=O)C1CC(C)CCC1=O | 2.1 | 1.5 | 8
- C=C(O)C1=C(O)CCC(C=O)C1: CC(=O)C1CC(C=O)CCC1=O | -14.5 | -14.8 | >99
- CC(=O)C1=C(O)CCC(=CO)C1: CC(=O)C1CC(C=O)CCC1=O | -4.1 | -4.2 | >99
- CC(O)=C1CC(C=O)CC=C1O: CC(=O)C1CC(C=O)CCC1=O | -14.3 | -13.8 | >99
- C=C(O)C1CC(=CO)CC=C1O: CC(=O)C1CC(C=O)CCC1=O | -28.0 | -28.3 | >99
- CC(=O)C1CC(Cl)CC=C1O: CC(=O)C1CC(Cl)CCC1=O | -9.6 | -10.1 | >99
- C=C(O)C1CC(Cl)CC=C1O: CC(=O)C1CC(Cl)CCC1=O | -21.7 | -22.8 | >99
- CC(O)=C1CC(Cl)CC=C1O: CC(=O)C1CC(Cl)CCC1=O | -15.2 | -15.4 | >99
- CC(=O)C1=C(O)CCC(Cl)C1: CC(=O)C1CC(Cl)CCC1=O | 3.2 | 2.3 | 2
- C=C(O)C1=C(O)CCC(F)C1: CC(=O)C1CC(F)CCC1=O | -15.0 | -16.0 | >99
- CC(=O)C1=C(O)CCC(F)C1: CC(=O)C1CC(F)CCC1=O | 3.1 | 2.0 | 3
- CC(O)=C1CC(F)CCC1=O: CC(=O)C1CC(F)CCC1=O | 1.5 | 0.9 | 17
- CC(=O)C1CC(F)CC=C1O: CC(=O)C1CC(F)CCC1=O | -9.7 | -10.4 | >99
- CC(O)=C1CC(N(C)C)CCC1=O: CC(=O)C1CC(N(C)C)CCC1=O | 2.2 | 1.6 | 6
- CC(=O)C1=C(O)CCC(N(C)C)C1: CC(=O)C1CC(N(C)C)CCC1=O | 3.9 | 2.7 | 1
- C=C(O)C1CC(N(C)C)CC=C1O: CC(=O)C1CC(N(C)C)CCC1=O | -21.0 | -22.5 | >99
- CC(=O)C1CC(N(C)C)CC=C1O: CC(=O)C1CC(N(C)C)CCC1=O | -8.8 | -9.7 | >99
- C=C(O)C1CC(O)CCC1=O: CC(=O)C1CC(O)CCC1=O | -12.7 | -13.3 | >99
- C=C(O)C1=C(O)CCC(O)C1: CC(=O)C1CC(O)CCC1=O | -16.1 | -16.7 | >99
- CC(O)=C1CC(O)CC=C1O: CC(=O)C1CC(O)CCC1=O | -14.9 | -14.9 | >99
- CC(=O)C1CC(O)CC=C1O: CC(=O)C1CC(O)CCC1=O | -10.1 | -10.4 | >99
- CC(=O)C1CC(S)CC=C1O: CC(=O)C1CC(S)CCC1=O | -8.6 | -9.6 | >99
- CC(O)=C1CC(S)CC=C1O: CC(=O)C1CC(S)CCC1=O | -14.0 | -14.2 | >99
- C=C(O)C1=C(O)CCC(S)C1: CC(=O)C1CC(S)CCC1=O | -14.3 | -15.3 | >99
- CC(=O)C1=C(O)CCC(S)C1: CC(=O)C1CC(S)CCC1=O | 3.7 | 2.8 | <1
- C=C(O)C1=C(O)CCC([N+](=O)[O-])C1: CC(=O)C1CC([N+](=O)[O-])CCC1=O | -13.6 | -14.5 | >99
- C=C(O)C1CC(=[N+]([O-])O)CCC1=O: CC(=O)C1CC([N+](=O)[O-])CCC1=O | -21.5 | -22.8 | >99
- C=C(O)C1CC([N+](=O)[O-])CC=C1O: CC(=O)C1CC([N+](=O)[O-])CCC1=O | -20.4 | -21.5 | >99
- CC(O)=C1CC(=[N+]([O-])O)CCC1=O: CC(=O)C1CC([N+](=O)[O-])CCC1=O | -8.5 | -8.8 | >99
- CC(=O)C1CC(c2ccccc2)CC=C1O: CC(=O)C1CC(c2ccccc2)CCC1=O | -8.9 | -9.4 | >99
- CC(O)=C1CC(c2ccccc2)CC=C1O: CC(=O)C1CC(c2ccccc2)CCC1=O | -14.2 | -14.3 | >99
- CC(O)=C1CC(c2ccccc2)CCC1=O: CC(=O)C1CC(c2ccccc2)CCC1=O | 2.2 | 1.8 | 4
- CC(=O)C1=C(O)CCC(c2ccccc2)C1: CC(=O)C1CC(c2ccccc2)CCC1=O | 3.8 | 2.9 | <1
- C=C(O)C1CCC(=O)C(Br)C1: CC(=O)C1CCC(=O)C(Br)C1 | -11.3 | -12.1 | >99
- CC(O)=C1CC=C(O)C(Br)C1: CC(=O)C1CCC(=O)C(Br)C1 | -19.1 | -19.2 | >99
- CC(=O)C1CCC(O)=C(Br)C1: CC(=O)C1CCC(=O)C(Br)C1 | -6.2 | -6.2 | >99
- C=C(O)C1CCC(O)=C(Br)C1: CC(=O)C1CCC(=O)C(Br)C1 | -17.0 | -17.7 | >99
- C=C(O)C1CCC(=O)C(=C(N)O)C1: CC(=O)C1CCC(=O)C(C(N)=O)C1 | -14.9 | -16.1 | >99
- CC(O)=C1CCC(=O)C(C(N)=O)C1: CC(=O)C1CCC(=O)C(C(N)=O)C1 | -7.3 | -8.7 | >99
- CC(=O)C1CCC(O)=C(C(=N)O)C1: CC(=O)C1CCC(=O)C(C(N)=O)C1 | -13.5 | -14.4 | >99
- CC(=O)C1CC=C(O)C(=C(N)O)C1: CC(=O)C1CCC(=O)C(C(N)=O)C1 | -26.3 | -26.5 | >99
- CC(O)=C1CCC(=O)C(C2CC2)C1: CC(=O)C1CCC(=O)C(C2CC2)C1 | -10.7 | -10.8 | >99
- C=C(O)C1CCC(=O)C(C2CC2)C1: CC(=O)C1CCC(=O)C(C2CC2)C1 | -10.8 | -11.6 | >99
- CC(=O)C1CC=C(O)C(C2CC2)C1: CC(=O)C1CCC(=O)C(C2CC2)C1 | -8.8 | -9.3 | >99
- C=C(O)C1CCC(O)=C(C2CC2)C1: CC(=O)C1CCC(=O)C(C2CC2)C1 | -18.2 | -19.2 | >99